**Computed electron affinities of radicals (gas phase, 298.15 K, machine-learned potential, ±0.5 kcal/mol)**

radical	anion	electron affinity (kcal/mol)
CC(C)(C[NH])C(F)(F)F	CC(C)(C[NH-])C(F)(F)F	26.8
CC(C)(C[NH])CC(F)(F)F	CC(C)(C[NH-])CC(F)(F)F	27.9
CC(C)(C[NH])CC#N	CC(C)(C[NH-])CC#N	30.6
CC(C)([CH]C#N)CN	CC(C)([CH-]C#N)CN	37.7
CC(C)([CH]C(=O)O)CN	CC(C)([CH-]C(=O)O)CN	45.2
[CH2]S(=O)(=O)C(C)(C)CF	[CH2-]S(=O)(=O)C(C)(C)CF	57.3
CC(C)(CN)C([NH])=O	CC(C)(CN)C([NH-])=O	70.5
CC(C)(CN)C([O])=O	CC(C)(CN)C(=O)[O-]	82.0
CC(C)(CN)CC([O])=O	CC(C)(CN)CC(=O)[O-]	82.1